Calculated positions (Å) and forces (eV/Å, ±0.009), one bond to hydrogen stretched or pressed. Atoms in the order of the SMILES, hydrogens last

molecule,bond,relaxed length (Å),length (Å),"force on H, away from its neighbour (eV/Å)",energy above the relaxed shape (eV)
CC(=O)[C@@H]1C(=O)N[C@H]1C(C)(C)C,C10–H21,1.092,1.310,-3.902,0.524
CSCC(=O)[C@@H](O)C(C)C,O7–H17,0.966,1.160,-4.816,0.588
CONC(=O)NCC#N,C1–H11,1.089,1.197,-2.619,0.157
CC(C)(C)/C(=C/[C@@H]1CO1)C1CC1,C1–H15,1.090,1.003,3.705,0.149
C=C[C@@H](O/C=C\[S@@](C)=O)c1ccc(C)cc1,C11–H26,1.083,0.954,6.576,0.375
C=CCC(=O)/C=C/[C@@H](O)CCl,C1–H12,1.083,1.408,-4.719,1.035

CC(=O)[C@@H]1C(=O)N[C@H]1C(C)(C)C

atom,x (Å),y (Å),z (Å),Fx (eV/Å),Fy (eV/Å),Fz (eV/Å)
C1,3.061,1.457,1.390,0.000,-0.016,-0.012
C2,1.568,1.326,1.288,0.028,0.008,-0.012
O3,0.800,1.857,2.058,-0.009,0.003,0.013
C4,1.080,0.503,0.118,-0.019,-0.018,0.000
C5,1.241,1.222,-1.245,-0.007,0.004,-0.009
O6,2.157,1.726,-1.839,-0.013,-0.006,0.010
N7,-0.094,1.104,-1.497,0.037,0.002,0.026
C8,-0.432,0.514,-0.185,0.033,0.037,-0.023
C9,-1.204,-0.801,-0.214,0.027,0.090,-0.280
C10,-2.600,-0.514,-0.767,0.221,0.986,-3.085
C11,-1.313,-1.300,1.224,-0.104,0.008,0.024
C12,-0.526,-1.854,-1.085,-0.012,-0.024,-0.002
H13,3.456,1.797,0.431,-0.001,-0.001,0.012
H14,3.500,0.478,1.591,-0.006,0.010,0.001
H15,3.322,2.149,2.184,0.000,0.002,0.004
H16,1.557,-0.477,0.117,0.005,-0.001,0.004
H17,-0.654,1.610,-2.163,-0.016,-0.013,-0.005
H18,-0.944,1.225,0.465,-0.005,0.000,0.002
H19,-3.106,0.250,-0.177,0.006,0.094,-0.170
H20,-3.211,-1.417,-0.747,0.013,0.051,-0.210
H21,-2.537,-0.105,-2.010,-0.219,-1.223,3.699
H22,-0.328,-1.501,1.647,0.005,0.008,-0.016
H23,-1.807,-0.563,1.858,0.013,-0.008,0.006
H24,-1.890,-2.225,1.263,0.001,-0.008,0.002
H25,0.435,-2.163,-0.675,0.017,-0.004,0.010
H26,-0.366,-1.487,-2.098,-0.008,0.009,0.016
H27,-1.156,-2.742,-1.142,0.011,0.007,-0.002

CSCC(=O)[C@@H](O)C(C)C

atom,x (Å),y (Å),z (Å),Fx (eV/Å),Fy (eV/Å),Fz (eV/Å)
C1,3.852,0.169,-0.148,-0.019,-0.037,-0.007
S2,2.733,0.286,1.258,0.008,0.009,-0.001
C3,1.453,-0.878,0.722,0.017,-0.052,-0.078
C4,0.730,-0.283,-0.454,0.010,-0.004,0.106
O5,1.066,-0.544,-1.594,0.010,0.014,-0.079
C6,-0.393,0.707,-0.204,0.018,0.047,-0.389
O7,-0.760,1.310,-1.419,2.251,-2.045,-3.309
C8,-1.602,0.027,0.459,-0.025,-0.042,-0.005
C9,-2.694,1.062,0.696,-0.009,-0.021,0.017
C10,-2.121,-1.136,-0.377,-0.024,0.008,0.003
H11,4.239,-0.843,-0.243,0.001,0.007,0.002
H12,4.672,0.851,0.058,0.014,0.017,0.004
H13,3.358,0.463,-1.070,0.003,0.009,0.001
H14,0.796,-1.013,1.579,-0.012,0.007,0.000
H15,1.903,-1.828,0.441,-0.005,0.014,0.019
H16,-0.010,1.473,0.479,0.030,0.006,-0.003
H17,-0.157,0.756,-2.241,-2.313,2.052,3.718
H18,-1.272,-0.351,1.432,0.002,-0.002,0.017
H19,-3.548,0.606,1.198,0.014,0.007,-0.009
H20,-3.030,1.475,-0.253,0.003,0.005,-0.005
H21,-2.332,1.882,1.316,0.002,0.008,0.000
H22,-2.406,-0.786,-1.368,0.003,0.005,0.000
H23,-3.000,-1.578,0.093,0.014,0.004,-0.004
H24,-1.375,-1.922,-0.498,0.009,-0.014,0.002

CONC(=O)NCC#N

atom,x (Å),y (Å),z (Å),Fx (eV/Å),Fy (eV/Å),Fz (eV/Å)
C1,2.112,-0.533,1.689,-1.934,-0.589,1.146
O2,1.735,-0.079,0.391,-0.005,-0.055,0.167
N3,1.050,-1.121,-0.264,-0.035,-0.006,-0.027
C4,-0.238,-0.783,-0.696,0.034,0.011,0.037
O5,-0.800,-1.449,-1.537,-0.012,-0.025,-0.028
N6,-0.805,0.263,-0.025,-0.010,0.016,-0.006
C7,-2.079,0.752,-0.489,-0.004,-0.028,0.018
C8,-1.953,1.745,-1.569,0.010,0.069,-0.068
N9,-1.834,2.545,-2.395,-0.009,-0.050,0.056
H10,2.614,0.309,2.158,-0.077,-0.002,0.036
H11,1.146,-0.848,2.322,2.128,0.685,-1.365
H12,2.794,-1.379,1.616,-0.110,-0.026,0.040
H13,1.607,-1.461,-1.036,0.014,-0.006,-0.011
H14,-0.165,0.902,0.416,0.001,-0.002,0.007
H15,-2.649,-0.096,-0.862,0.007,0.011,0.004
H16,-2.623,1.204,0.337,0.001,-0.003,-0.004

CC(C)(C)/C(=C/[C@@H]1CO1)C1CC1

atom,x (Å),y (Å),z (Å),Fx (eV/Å),Fy (eV/Å),Fz (eV/Å)
C1,0.920,2.213,-0.976,-2.264,-1.201,2.362
C2,0.871,0.683,-1.067,-0.088,-0.023,0.060
C3,2.274,0.133,-0.790,0.020,-0.025,0.016
C4,0.496,0.309,-2.499,-0.033,0.002,-0.007
C5,-0.143,0.162,-0.047,-0.008,-0.028,0.018
C6,-1.187,-0.595,-0.418,0.034,0.007,-0.001
C7,-2.317,-1.031,0.427,0.001,0.026,0.027
C8,-2.801,-2.415,0.378,0.000,-0.013,-0.012
O9,-3.502,-1.382,-0.307,-0.009,0.000,0.000
C10,0.043,0.600,1.372,-0.009,-0.004,-0.034
C11,1.150,0.030,2.229,-0.019,0.013,0.013
C12,-0.279,-0.286,2.546,0.009,-0.013,0.003
H13,1.250,2.545,0.007,-0.050,-0.028,0.046
H14,-0.062,2.646,-1.176,-0.021,-0.035,0.061
H15,1.566,2.573,-1.653,2.387,1.303,-2.516
H16,2.663,0.480,0.165,-0.005,-0.003,-0.006
H17,2.272,-0.959,-0.789,0.005,0.026,0.000
H18,2.958,0.469,-1.571,0.005,0.003,-0.007
H19,1.225,0.741,-3.184,0.009,0.005,-0.010
H20,-0.490,0.689,-2.769,0.024,-0.009,0.007
H21,0.502,-0.772,-2.648,0.004,0.007,0.000
H22,-1.288,-0.917,-1.446,0.000,0.001,-0.011
H23,-2.524,-0.461,1.322,-0.003,-0.008,-0.010
H24,-2.288,-3.122,-0.263,-0.004,0.001,0.002
H25,-3.316,-2.833,1.234,-0.002,-0.001,0.002
H26,-0.140,1.654,1.542,0.004,-0.004,0.000
H27,1.738,-0.771,1.810,0.006,-0.007,0.000
H28,1.690,0.706,2.874,0.005,0.001,-0.001
H29,-0.731,0.172,3.414,0.003,-0.004,-0.010
H30,-0.606,-1.293,2.340,0.002,0.013,0.006

C=C[C@@H](O/C=C\[S@@](C)=O)c1ccc(C)cc1

atom,x (Å),y (Å),z (Å),Fx (eV/Å),Fy (eV/Å),Fz (eV/Å)
C1,-0.838,-3.362,0.423,-0.029,-0.032,-0.004
C2,-0.191,-2.481,1.181,0.019,0.010,0.037
C3,0.702,-1.394,0.666,-0.025,0.024,-0.001
O4,0.677,-1.450,-0.764,0.018,0.004,0.008
C5,1.565,-0.640,-1.389,-0.001,-0.002,0.024
C6,1.704,-0.682,-2.713,-0.019,-0.012,-0.018
S7,0.842,-1.855,-3.730,-0.001,0.008,0.002
C8,-0.744,-1.002,-3.731,0.006,-0.001,-0.032
O9,1.407,-1.714,-5.092,0.002,0.003,-0.006
C10,0.270,-0.035,1.167,-0.122,0.073,-0.024
C11,1.086,0.709,2.009,-5.615,2.288,-1.750
C12,0.675,1.957,2.471,-0.132,0.030,-0.063
C13,-0.554,2.488,2.092,0.023,0.038,0.042
C14,-0.989,3.849,2.560,-0.011,-0.022,-0.044
C15,-1.369,1.732,1.244,0.032,0.005,0.011
C16,-0.967,0.487,0.790,-0.032,-0.041,-0.031
H17,-0.743,-3.358,-0.652,-0.001,0.007,0.006
H18,-1.473,-4.110,0.876,0.018,0.015,-0.014
H19,-0.293,-2.500,2.260,0.003,-0.003,-0.022
H20,1.727,-1.581,1.004,0.024,-0.015,0.002
H21,2.123,0.050,-0.767,-0.008,-0.003,-0.005
H22,2.391,-0.042,-3.244,0.011,0.001,-0.001
H23,-1.115,-0.962,-2.709,-0.003,0.005,0.029
H24,-1.415,-1.581,-4.361,0.001,-0.003,0.004
H25,-0.601,-0.004,-4.141,0.005,-0.003,0.002
H26,1.935,0.363,2.272,5.851,-2.385,1.821
H27,1.321,2.523,3.130,0.002,-0.008,-0.003
H28,-0.410,4.171,3.422,0.009,0.004,0.019
H29,-0.853,4.589,1.771,-0.002,0.000,0.004
H30,-2.043,3.850,2.833,-0.004,0.000,0.007
H31,-2.331,2.126,0.945,-0.017,0.007,-0.004
H32,-1.613,-0.092,0.142,-0.003,0.008,0.000

C=CCC(=O)/C=C/[C@@H](O)CCl

atom,x (Å),y (Å),z (Å),Fx (eV/Å),Fy (eV/Å),Fz (eV/Å)
C1,-0.878,-1.598,-4.191,-0.987,-3.438,1.756
C2,-0.822,-0.477,-3.476,-0.144,-0.412,0.311
C3,-1.127,-0.411,-2.017,0.008,0.034,0.041
C4,-0.065,0.295,-1.201,-0.033,-0.008,-0.001
O5,0.889,0.844,-1.711,0.026,0.014,-0.023
C6,-0.281,0.286,0.272,-0.037,-0.022,0.006
C7,0.588,0.889,1.084,0.020,0.011,0.024
C8,0.469,0.927,2.572,-0.010,0.010,-0.007
O9,-0.723,0.292,2.966,0.001,-0.004,0.035
C10,1.686,0.246,3.180,0.015,0.009,-0.011
Cl11,1.608,0.336,4.964,-0.001,0.000,0.011
H12,-1.224,-2.827,-3.598,1.161,4.123,-1.980
H13,-0.658,-1.602,-5.248,-0.060,-0.301,0.036
H14,-0.538,0.453,-3.950,0.023,-0.027,-0.093
H15,-1.282,-1.409,-1.599,0.008,0.014,-0.049
H16,-2.061,0.135,-1.836,-0.003,0.004,-0.005
H17,-1.155,-0.212,0.671,0.020,0.010,-0.011
H18,1.448,1.385,0.649,0.006,0.002,-0.007
H19,0.471,1.976,2.895,0.000,-0.006,-0.001
H20,-0.730,0.267,3.928,-0.004,0.001,-0.033
H21,1.704,-0.807,2.912,0.000,-0.010,-0.002
H22,2.608,0.731,2.873,-0.008,-0.002,0.002